## Tautomeric equilibria (computed, gas phase, 298.15 K, from a machine-learned potential, ±0.4 kcal/mol)

tautomer A: tautomer B, ΔH (A to B) (kcal/mol), ΔG (A to B) (kcal/mol)
CC(C)C1CN=NN1: CC(C)C1CNN=N1, -0.2, -0.2
CC1CN=NN1: CC1CNN=N1, 0.3, 0.1
COCC1CN=NN1: COCC1CNN=N1, 1.4, 1.2
CP(C)C1CN=NN1: CP(C)C1CNN=N1, -1.5, -1.6
CS(=O)C1CN=NN1: CS(=O)C1CNN=N1, 1.3, 1.5
ClC1CN=NN1: ClC1CNN=N1, 4.4, 4.4
FC(F)(F)C1CN=NN1: FC(F)(F)C1CNN=N1, 1.4, 1.3
FC(F)C1CN=NN1: FC(F)C1CNN=N1, 0.8, 0.7